Geometry, calculated (gas phase, Å, at the energy minimum)

22
C7H12O3
H 1.86 -1.51 -1.36
O -0.75 1.36 -0.08
C -0.15 -0.73 -1.14
H 1.20 0.75 -0.38
H -1.13 -1.12 -0.86
C -0.94 1.78 1.17
C 0.00 1.06 2.11
C 0.29 -0.21 1.34
H 0.59 -2.60 -1.91
O -0.57 0.86 3.37
C 0.25 0.29 -0.10
H -0.56 -0.83 -3.26
H 0.72 0.30 -2.83
O -1.76 2.60 1.49
C -0.25 -0.09 -2.52
H -0.96 0.72 -2.53
H 0.91 1.67 2.19
H -1.19 1.59 3.51
H -0.52 -0.92 1.52
H 0.88 -2.40 -0.19
C 0.85 -1.88 -1.14
H 1.24 -0.67 1.60
SMILES: CC(C)[C@@H]1C[C@H](O)C(=O)O1

23
C7H11NO4
H 2.87 -0.25 1.07
H -1.48 2.06 0.33
H -1.11 1.48 -2.71
H -2.79 1.77 -0.82
C -0.42 1.01 -2.01
H 0.20 0.32 -2.58
H -0.93 -1.02 0.76
C 0.54 -1.52 -0.65
C 1.88 -0.67 0.98
C -1.20 0.30 -0.91
C -0.30 -0.47 0.06
C 0.74 0.34 0.83
O 0.91 -2.40 2.23
O 1.81 -1.54 -0.10
H 0.22 1.80 -1.61
C -2.08 1.28 -0.15
H -1.83 -0.45 -1.39
H 1.10 1.18 0.25
H 0.40 0.70 1.80
N 1.66 -1.45 2.27
H -2.65 0.77 0.63
O 0.24 -2.24 -1.54
O 2.22 -1.00 3.26
SMILES: CC(C)[C@@H]1C[C@@H]([N+](=O)[O-])OC1=O

23
C7H11NO4
H 1.56 1.65 -2.22
O 1.56 1.87 -0.20
H -2.08 -1.39 -0.45
H -0.74 1.15 -1.98
H -0.19 -0.46 -1.54
H -3.03 -0.27 0.53
C -0.14 0.59 -1.26
N 2.26 -0.09 -1.34
H -1.42 1.55 0.20
H 0.42 -1.81 0.17
H 1.14 -0.91 1.51
H -0.06 -2.16 1.82
C 1.31 1.10 -1.32
O 0.70 2.12 1.86
H -2.49 -1.81 1.21
H -1.09 0.06 2.05
C -0.57 0.87 0.18
C 0.21 -1.35 1.14
O 2.27 -0.71 -2.40
O 2.91 -0.34 -0.35
C 0.59 1.67 0.76
C -0.92 -0.34 1.05
C -2.20 -0.99 0.56
SMILES: CC(C)[C@@H]1C[C@H]([N+](=O)[O-])OC1=O